Conformers (computed, isolated molecules, atoms numbered as in the SMILES, hydrogens last, ±0.1 kcal/mol):

COC(F)(CC1CCC1)OC:

conformer,shape,ΔE (kcal/mol)
1,C1-O2-C3-F4 66°; O2-C3-C5-C6 67°; C3-C5-C6-C7 -178°; O2-C3-O10-C11 178°,0.00
2,C1-O2-C3-F4 -52°; O2-C3-C5-C6 60°; C3-C5-C6-C7 -75°; O2-C3-O10-C11 52°,0.29
3,C1-O2-C3-F4 57°; O2-C3-C5-C6 178°; C3-C5-C6-C7 177°; O2-C3-O10-C11 -62°,0.90
4,C1-O2-C3-F4 -180°; O2-C3-C5-C6 -171°; C3-C5-C6-C7 -178°; O2-C3-O10-C11 56°,1.35
5,C1-O2-C3-F4 67°; O2-C3-C5-C6 -177°; C3-C5-C6-C7 -75°; O2-C3-O10-C11 114°,2.77

O=C(CCF)NCBr:

conformer,shape,ΔE (kcal/mol)
1,O1-C2-C3-C4 -127°; C2-C3-C4-F5 -72°; O1-C2-N6-C7 10°; C2-N6-C7-Br8 86°,0.00
2,O1-C2-C3-C4 48°; C2-C3-C4-F5 69°; O1-C2-N6-C7 8°; C2-N6-C7-Br8 90°,0.74
3,O1-C2-C3-C4 -84°; C2-C3-C4-F5 -69°; O1-C2-N6-C7 -176°; C2-N6-C7-Br8 80°,2.30
4,O1-C2-C3-C4 0°; C2-C3-C4-F5 -180°; O1-C2-N6-C7 -168°; C2-N6-C7-Br8 78°,2.31
5,O1-C2-C3-C4 -16°; C2-C3-C4-F5 -74°; O1-C2-N6-C7 -164°; C2-N6-C7-Br8 74°,2.92